# Enthalpies of isomers of C12H20 (calculated, isolated molecules, 298.15 K, ±0.2 kcal/mol)

{"isomer": "C1C[C@@H]2C[C@H]3CCC[C@@H]3C[C@H]2C1", "enthalpy_above_the_lowest_of_these_kcal_per_mol": 5.9}
{"isomer": "C1C[C@@H]2C[C@@H]3CCC[C@H]3C[C@@H]2C1", "enthalpy_above_the_lowest_of_these_kcal_per_mol": 0.6}
{"isomer": "C1C[C@@H]2C[C@@H]3CCC[C@@H]3C[C@@H]2C1", "enthalpy_above_the_lowest_of_these_kcal_per_mol": 0.4}
{"isomer": "C1C[C@@H]2C[C@@H]3CCC[C@H]3C[C@H]2C1", "enthalpy_above_the_lowest_of_these_kcal_per_mol": 0.0}